## Calculated binding of pairs of molecules (isolated molecules, best geometry found, against the relaxed molecules far apart, ±0.1 kcal/mol)

pair,energy gained on contact (kcal/mol)
Brc1ccn[nH]1 with CC#N,6.8